# Calculated bonds broken and formed (isolated molecules, 298.15 K, bond dissociation enthalpies in kJ/mol, ±2 kJ/mol)

CS(=O)(=O)c1cc(CO)[nH]n1 + O -> CS(=O)(=O)c1cc(C(O)O)[nH]n1 + [H][H]
Broken: C-H in CS(=O)(=O)c1cc(CO)[nH]n1 352.5, O-H in O 496.4
Formed: C-O in CS(=O)(=O)c1cc(C(O)O)[nH]n1 368.9, H-H in [H][H] 435.4
ΔH = 848.9 - 804.3 = 44.6 kJ/mol